**Bond strengths (computed, gas phase, 298.15 K, machine-learned potential, ±1.9 kJ/mol)**

NNc1ccncc1

bond: radicals formed, bond dissociation enthalpy (kJ/mol)
N-N: [NH2] + [NH]c1ccncc1, 246.3
C-N: [NH]N + [c]1ccncc1, 358.6
N-H: [NH]Nc1ccncc1 + [H], 339.4
N-H: N[N]c1ccncc1 + [H], 325.5
C-H: NNc1[c]cncc1 + [H], 474.2
C-H: NNc1c[c]ncc1 + [H], 447.8

CC#CCC=N

C-C: [CH3] + [C]#CCC=N, 527.7
C-C: [C]#CC + [CH2]C=N, 477.1
C-C: [CH2]C#CC + [CH]=N, 325.8
C-H: [CH2]C#CCC=N + [H], 382.5
C-H: CC#C[CH]C=N + [H], 342.7
C-H: CC#CC[C]=N + [H], 411.0
N-H: CC#CCC=[N] + [H], 381.9

CN(C)C=CCN

C-N: [CH3] + C[N]C=CCN, 281.7
C-N: C[N]C + [CH]=CCN, 399.6
C-C: [CH]=CN(C)C + [CH2]N, 394.3
C-N: [CH2]C=CN(C)C + [NH2], 290.2
C-H: [CH2]N(C)C=CCN + [H], 379.9
C-H: CN(C)[C]=CCN + [H], 446.1
C-H: CN(C)C=[C]CN + [H], 463.7
C-H: CN(C)C=C[CH]N + [H], 329.7
N-H: CN(C)C=CC[NH] + [H], 419.8

CCC(=N)OCC1CO1

C-C: [CH3] + [CH2]C(=N)OCC1CO1, 350.2
C-C: [CH2]C + N=[C]OCC1CO1, 393.7
C-O: CC[C]=N + [O]CC1CO1, 409.9
C-O: CCC(=N)[O] + [CH2]C1CO1, 318.8
C-C: [CH2]OC(=N)CC + [CH]1CO1, 396.6
C-H: [CH2]CC(=N)OCC1CO1 + [H], 426.6
C-H: C[CH]C(=N)OCC1CO1 + [H], 395.9
N-H: CCC(=[N])OCC1CO1 + [H], 410.5
C-H: CCC(=N)O[CH]C1CO1 + [H], 401.3
C-H: CCC(=N)OC[C]1CO1 + [H], 432.6
C-H: CCC(=N)OCC1[CH]O1 + [H], 432.5

C#Cc1ccc(N)[nH]1

C-C: [C]#C + Nc1cc[c][nH]1, 619.0
C-N: C#Cc1cc[c][nH]1 + [NH2], 455.3
C-H: [C]#Cc1ccc(N)[nH]1 + [H], 483.9
C-H: C#Cc1[c]cc(N)[nH]1 + [H], 500.7
C-H: C#Cc1c[c]c(N)[nH]1 + [H], 501.2
N-H: C#Cc1ccc([NH])[nH]1 + [H], 324.5
N-H: C#CC1=CC=C(N)[N]1 + [H], 325.0

FCc1ncccc1F

C-F: [F] + [CH2]c1ncccc1F, 411.1
C-C: [CH2]F + Fc1[c]nccc1, 415.1
C-F: FCc1[c]cccn1 + [F], 521.3
C-H: F[CH]c1ncccc1F + [H], 372.8
C-H: FCc1n[c]ccc1F + [H], 455.2
C-H: FCc1nc[c]cc1F + [H], 474.5
C-H: FCc1ncc[c]c1F + [H], 480.9

CC(C)c1ccc(C(N)=O)cc1

C-C: [CH3] + C[CH]c1ccc(C(N)=O)cc1, 317.9
C-C: C[CH]C + NC(=O)c1cc[c]cc1, 423.5
C-C: CC(C)c1cc[c]cc1 + N[C]=O, 422.8
C-N: CC(C)c1ccc([C]=O)cc1 + [NH2], 408.4
C-H: [CH2]C(C)c1ccc(C(N)=O)cc1 + [H], 425.0
C-H: C[C](C)c1ccc(C(N)=O)cc1 + [H], 360.7
C-H: CC(C)c1[c]cc(C(N)=O)cc1 + [H], 469.3
C-H: CC(C)c1c[c]c(C(N)=O)cc1 + [H], 462.4
N-H: CC(C)c1ccc(C([NH])=O)cc1 + [H], 461.0

O=C1CC(F)CCN1

C-F: O=C1C[CH]CCN1 + [F], 478.5
C-H: O=C1[CH]C(F)CCN1 + [H], 403.4
C-H: O=C1C[C](F)CCN1 + [H], 414.7
C-H: O=C1CC(F)[CH]CN1 + [H], 424.1
C-H: O=C1CC(F)C[CH]N1 + [H], 384.1
N-H: O=C1CC(F)CC[N]1 + [H], 452.4